Isomers (computed, isolated molecules, 298.15 K, machine-learned potential, ±0.013 eV):

C12H25N7O

| isomer | relative enthalpy (eV) |
| --- | --- |
| CN[C@]1(C)[C@@H](N)NCN1CNCc1nccn1CCO | 0.143 |
| CN[C@]1(C)[C@H](N)NCN1CNCc1nccn1CCO | 0.000 |

C12H16ClN3O3

| isomer | relative enthalpy (eV) |
| --- | --- |
| O=C(O)[C@]1(Nc2cccnn2)CC[C@H](Cl)C[C@@H](O)C1 | 0.041 |
| O=C(O)[C@]1(Nc2cccnn2)CC[C@@H](Cl)C[C@@H](O)C1 | 0.035 |
| O=C(O)[C@]1(Nc2cccnn2)CC[C@H](Cl)C[C@H](O)C1 | 0.063 |
| O=C(O)[C@]1(Nc2cccnn2)CC[C@@H](Cl)C[C@H](O)C1 | 0.000 |

C18H34BrNO

| isomer | relative enthalpy (eV) |
| --- | --- |
| CN(C)CCO[C@H]1CC[C@H]2CCC[C@H](C(C)(C)C)[C@@H]2[C@H]1Br | 0.392 |
| CN(C)CCO[C@H]1CC[C@H]2CCC[C@H](C(C)(C)C)[C@@H]2[C@@H]1Br | 0.163 |
| CN(C)CCO[C@H]1CC[C@H]2CCC[C@@H](C(C)(C)C)[C@H]2[C@H]1Br | 0.046 |
| CN(C)CCO[C@H]1CC[C@H]2CCC[C@H](C(C)(C)C)[C@H]2[C@@H]1Br | 0.000 |

C10H11NO2

| isomer | relative enthalpy (eV) |
| --- | --- |
| CC(=O)O/C=C(/C)c1ccncc1 | 0.049 |
| CC(=O)O/C=C(\C)c1ccncc1 | 0.000 |